## Effects of one substituent, calculated (gas phase, 298.15 K, machine-learned potential, ±0.02 eV)

### Bond dissociation enthalpy

| substituent | molecule | product | bond dissociation enthalpy (eV) |
| --- | --- | --- | --- |
| fluoro | O=C(OCF)C(O)Cl | O=C(OCF)[C](O)Cl + [H] | 3.742 |
| hydroxy | O=C(OCO)C(O)Cl | O=C(OCO)[C](O)Cl + [H] | 3.834 |
| trifluoromethyl | O=C(OCC(F)(F)F)C(O)Cl | O=C(OCC(F)(F)F)[C](O)Cl + [H] | 3.839 |
| phenyl | O=C(OCc1ccccc1)C(O)Cl | O=C(OCc1ccccc1)[C](O)Cl + [H] | 3.873 |
| methoxy | COCOC(=O)C(O)Cl | COCOC(=O)[C](O)Cl + [H] | 3.784 |

### Hydrogenation of the C=C bond with [H][H]

| substituent | molecule | product | reaction enthalpy (eV) |
| --- | --- | --- | --- |
| methylsulfonyl | C=CN(C)CS(C)(=O)=O | CCN(C)CS(C)(=O)=O | -0.983 |
| 4-methylphenyl | C=CN(C)Cc1ccc(C)cc1 | CCN(C)Cc1ccc(C)cc1 | -1.071 |
| fluoro | C=CN(C)CF | CCN(C)CF | -1.092 |
| H | C=CN(C)C | CCN(C)C | -1.077 |
| methylthio | C=CN(C)CSC | CCN(C)CSC | -1.031 |